# Calculated reaction energies (isolated molecules, 298.15 K, ±2 kJ/mol)

reaction                                                                                           reaction enthalpy (kJ/mol)  Gibbs energy of reaction (kJ/mol)
NCC(CCl)C(=O)O + Cl (hydrogen chloride) ⇌ CC(CN)C(=O)O + ClCl (chlorine)                           118.3                       116.0
CCC(=O)O (propionic acid) + CCN (ethylamine) ⇌ CC(CN)C(=O)O + C (methane)                          -20.8                       -7.2
CC(C)CN + O=CO (formic acid) ⇌ CC(CN)C(=O)O + C (methane)                                          -45.7                       -34.7
CC(Cl)(CN)C(=O)O + Cl (hydrogen chloride) ⇌ CC(CN)C(=O)O + ClCl (chlorine)                         126.4                       122.1
CCCN + O=C=O (carbon dioxide) ⇌ CC(CN)C(=O)O                                                       16.5                        64.8
COC(=O)C(C)CN + O (water) ⇌ CC(CN)C(=O)O + CO (methanol)                                           18.6                        16.1
CNC(=O)C(C)CN + O (water) ⇌ CC(CN)C(=O)O + CN (methylamine)                                        29.2                        28.1
CC(C)C(=O)O + CP(C)C ⇌ CC(CP(C)C)C(=O)O + C (methane)                                              -4.4                        2.0
CCCP(C)C + O=C=O (carbon dioxide) ⇌ CC(CP(C)C)C(=O)O                                               25.5                        71.3
CNC(=O)C(C)CP(C)C + O (water) ⇌ CC(CP(C)C)C(=O)O + CN (methylamine)                                33.5                        29.5
CC(CP(C)CCl)C(=O)O + Cl (hydrogen chloride) ⇌ CC(CP(C)C)C(=O)O + ClCl (chlorine)                   116.2                       112.2
CP(C)CC(CCl)C(=O)O + Cl (hydrogen chloride) ⇌ CC(CP(C)C)C(=O)O + ClCl (chlorine)                   117.2                       113.8
COC(=O)C(C)CP(C)C + O (water) ⇌ CC(CP(C)C)C(=O)O + CO (methanol)                                   20.7                        14.9
CC(O)C(=O)O (lactic acid) + Cl (hydrogen chloride) ⇌ CC(Cl)C(=O)O + O (water)                      -2.8                        -5.3
COC(=O)C(C)Cl + O (water) ⇌ CC(Cl)C(=O)O + CO (methanol)                                           22.8                        17.9
O=C(O)C(Cl)CCl + Cl (hydrogen chloride) ⇌ CC(Cl)C(=O)O + ClCl (chlorine)                           110.8                       108.7
CC(Cl)(Cl)C(=O)O + Cl (hydrogen chloride) ⇌ CC(Cl)C(=O)O + ClCl (chlorine)                         103.9                       100.1
CCCl (chloroethane) + O=C=O (carbon dioxide) ⇌ CC(Cl)C(=O)O                                        39.6                        83.6
C=CC(=O)O (acrylic acid) + Cl (hydrogen chloride) ⇌ CC(Cl)C(=O)O                                   -51.8                       -8.4
CC(C)Cl + O=CO (formic acid) ⇌ CC(Cl)C(=O)O + C (methane)                                          -15.9                       -8.9
CNC(=O)C(C)Cl + O (water) ⇌ CC(Cl)C(=O)O + CN (methylamine)                                        43.1                        40.3
CCOc1ccccc1 + O=C=O (carbon dioxide) ⇌ CC(Oc1ccccc1)C(=O)O                                         32.7                        78.8
CC(Oc1cccc([N+](=O)[O-])c1)C(=O)O + O (water) ⇌ CC(Oc1ccccc1)C(=O)O + O[N+](=O)[O-] (nitric acid)  125.9                       119.2
CC(Oc1ccccc1Cl)C(=O)O + Cl (hydrogen chloride) ⇌ CC(Oc1ccccc1)C(=O)O + ClCl (chlorine)             115.5                       113.0
CC(Cl)(Oc1ccccc1)C(=O)O + Cl (hydrogen chloride) ⇌ CC(Oc1ccccc1)C(=O)O + ClCl (chlorine)           114.1                       109.9
CC (ethane) + O=C(O)COc1ccccc1 ⇌ CC(Oc1ccccc1)C(=O)O + C (methane)                                 -29.3                       -24.6
O=C(O)C(CCl)Oc1ccccc1 + Cl (hydrogen chloride) ⇌ CC(Oc1ccccc1)C(=O)O + ClCl (chlorine)             105.2                       103.0
CC(=O)O (acetic acid) + CCOc1ccccc1 ⇌ CC(Oc1ccccc1)C(=O)O + C (methane)                            -5.3                        7.3
CC(Oc1ccc(Cl)cc1)C(=O)O + Cl (hydrogen chloride) ⇌ CC(Oc1ccccc1)C(=O)O + ClCl (chlorine)           121.0                       118.7